Vibrations (computed, isolated molecules, harmonic)

**Cc1cc2ccnc(CN)c2cc1S(N)(=O)=O, C11H13N3O2S**

Frequencies (harmonic, cm-1): 37, 51, 60, 105, 118, 140, 171, 187, 205, 217, 254, 261, 277, 302, 305, 368, 375, 416, 435, 473, 500, 530, 549, 566, 573, 624, 635, 669, 688, 729, 765, 788, 825, 873, 892, 899, 910, 946, 948, 987, 991, 1038, 1069, 1069, 1097, 1102, 1154, 1186, 1190, 1197, 1218, 1278, 1298, 1306, 1378, 1391, 1402, 1406, 1410, 1421, 1434, 1480, 1487, 1492, 1501, 1528, 1592, 1612, 1629, 1671, 1681, 3036, 3054, 3074, 3127, 3143, 3173, 3182, 3200, 3220, 3504, 3527, 3576, 3640
Zero-point energy: 148.4 kcal/mol
Entropy at 298.15 K (vibrations below 60 cm^-1 counted as 60): 529.1 J/(mol K)
Rotational constants (GHz): 0.769, 0.285, 0.218

**Cc1cc2ccncc2cc1S(=O)(=O)c1nc[nH]n1, C12H10N4O2S**

Frequencies (harmonic, cm-1): 22, 36, 54, 101, 120, 157, 177, 189, 217, 250, 274, 294, 310, 327, 354, 406, 426, 438, 481, 516, 545, 564, 583, 608, 644, 660, 681, 692, 736, 753, 788, 823, 826, 878, 898, 922, 925, 963, 980, 996, 997, 1039, 1043, 1059, 1065, 1107, 1166, 1172, 1183, 1204, 1247, 1267, 1287, 1293, 1331, 1358, 1368, 1401, 1413, 1418, 1427, 1438, 1475, 1486, 1489, 1498, 1526, 1530, 1610, 1626, 1674, 3054, 3128, 3140, 3154, 3173, 3182, 3199, 3201, 3273, 3666
Zero-point energy: 134.3 kcal/mol
Entropy at 298.15 K (vibrations below 60 cm^-1 counted as 60): 519.8 J/(mol K)
Rotational constants (GHz): 0.719, 0.216, 0.212